**Bonds broken and formed (calculated, isolated molecules, 298.15 K, bond dissociation enthalpies in kJ/mol, machine-learned potential, ±2 kJ/mol)**

O=Cc1cccc(OCS)c1 + C (methane) → CC=O (acetaldehyde) + SCOc1ccccc1; broken C-C in O=Cc1cccc(OCS)c1 416.2, C-H in C (methane) 438.0; formed C-C in CC=O (acetaldehyde) 353.0, C-H in SCOc1ccccc1 470.8; ΔH 854.2 - 823.8 = 30.4 kJ/mol

CC(=O)CBCCCl + ClCl (chlorine) → CC(=O)CBCCl + ClCCl (dichloromethane); broken C-C in CC(=O)CBCCCl 338.9, Cl-Cl in ClCl (chlorine) 242.0; formed C-Cl in CC(=O)CBCCl 317.8, C-Cl in ClCCl (dichloromethane) 329.8; ΔH 580.9 - 647.6 = -66.7 kJ/mol